Calculated bonds broken and formed (gas phase, 298.15 K, bond dissociation enthalpies in kJ/mol, from a machine-learned potential, ±1.8 kJ/mol):

NCCC(=O)O + Cl -> O=C(O)CCl + CN
Broken: C-C in NCCC(=O)O 335.8, Cl-H in Cl 431.1
Formed: C-Cl in O=C(O)CCl 317.5, C-H in CN 387.8
ΔH = 766.9 - 705.3 = 61.6 kJ/mol